## Computed geometry (isolated molecules, Å, at the energy minimum)

### O=S(=O)(c1ccccc1)[C@@]12CC[C@H]1CC[C@@H](C(F)F)C2, C15H18F2O2S

38
O=S(=O)(c1ccccc1)[C@@]12CC[C@H]1CC[C@@H](C(F)F)C2
O 1.831 1.120 -1.353
S 1.129 0.675 -0.182
O 1.846 0.004 0.868
C 0.370 2.097 0.550
C 0.025 2.074 1.898
C -0.552 3.203 2.469
C -0.766 4.341 1.699
C -0.394 4.363 0.358
C 0.177 3.238 -0.224
C -0.276 -0.353 -0.683
C -1.133 0.433 -1.723
C -0.314 -0.235 -2.863
C 0.035 -1.328 -1.836
C 1.244 -2.204 -1.630
C 1.174 -2.738 -0.171
C -0.200 -2.567 0.520
C -0.082 -3.027 1.950
F 0.278 -4.337 2.011
F -1.290 -2.929 2.578
C -0.802 -1.129 0.518
H 0.237 1.199 2.494
H -0.821 3.197 3.515
H -1.209 5.219 2.148
H -0.540 5.257 -0.232
H 0.499 3.241 -1.255
H -1.142 1.517 -1.661
H -2.158 0.065 -1.692
H 0.540 0.370 -3.146
H -0.864 -0.555 -3.745
H -0.841 -1.987 -1.824
H 2.167 -1.642 -1.775
H 1.245 -3.028 -2.343
H 1.922 -2.226 0.430
H 1.416 -3.799 -0.153
H -0.918 -3.244 0.050
H 0.643 -2.450 2.525
H -0.584 -0.630 1.461
H -1.888 -1.202 0.450

Rotational constants (GHz): 0.509, 0.238, 0.192

### O=S(=O)(c1ccccc1)[C@@]12CC[C@H]1CC[C@H](C(F)F)C2, C15H18F2O2S

38
O=S(=O)(c1ccccc1)[C@@]12CC[C@H]1CC[C@H](C(F)F)C2
O 2.100 -0.206 0.433
S 1.265 -0.323 -0.731
O 1.674 -1.192 -1.800
C 1.089 1.301 -1.411
C 0.870 1.449 -2.777
C 0.748 2.727 -3.309
C 0.852 3.839 -2.479
C 1.094 3.682 -1.118
C 1.217 2.408 -0.576
C -0.427 -0.740 -0.230
C -1.241 -1.054 -1.522
C -0.863 -2.556 -1.354
C -0.634 -2.221 0.133
C 0.260 -2.732 1.236
C -0.148 -1.892 2.463
C -0.183 -0.363 2.235
C -0.819 0.293 3.434
F -2.145 -0.017 3.523
F -0.748 1.651 3.329
C -0.878 0.123 0.939
H 0.827 0.573 -3.409
H 0.582 2.855 -4.369
H 0.759 4.832 -2.897
H 1.194 4.548 -0.480
H 1.433 2.267 0.473
H -0.950 -0.554 -2.441
H -2.300 -0.878 -1.334
H -1.642 -3.284 -1.564
H 0.043 -2.800 -1.896
H -1.646 -2.215 0.557
H 0.087 -3.787 1.450
H 1.315 -2.603 0.997
H -1.145 -2.221 2.769
H 0.523 -2.092 3.300
H 0.845 -0.007 2.217
H -0.353 0.008 4.377
H -0.693 1.188 0.802
H -1.958 -0.007 1.029

Rotational constants (GHz): 0.462, 0.267, 0.203